Bond strengths (calculated, isolated molecules, 298.15 K, ±0.02 eV):

CCC1CCC1=O:

bond: radicals formed | bond dissociation enthalpy (eV)
- C-C: [CH2]C + O=C1[CH]CC1 | 3.592
- C-C: [CH3] + [CH2]C1CCC1=O | 3.852
- C-H: CC[C]1CCC1=O + [H] | 3.882
- C-H: CCC1C[CH]C1=O + [H] | 4.058
- C-H: C[CH]C1CCC1=O + [H] | 4.227
- C-H: CCC1[CH]CC1=O + [H] | 4.391
- C-H: [CH2]CC1CCC1=O + [H] | 4.403

CN(C)C1CCC1=O:

- C-N: C[N]C + O=C1[CH]CC1 | 3.183
- C-H: CN(C)[C]1CCC1=O + [H] | 3.231
- C-N: [CH3] + C[N]C1CCC1=O | 3.318
- C-H: [CH2]N(C)C1CCC1=O + [H] | 4.047
- C-H: CN(C)C1C[CH]C1=O + [H] | 4.052
- C-H: CN(C)C1[CH]CC1=O + [H] | 4.406

CP(C)C1CCC1=O:

- C-P: C[P]C + O=C1[CH]CC1 | 2.975
- C-P: [CH3] + C[P]C1CCC1=O | 3.207
- C-H: CP(C)[C]1CCC1=O + [H] | 3.813
- C-H: CP(C)C1C[CH]C1=O + [H] | 4.076
- C-H: [CH2]P(C)C1CCC1=O + [H] | 4.270
- C-H: CP(C)C1[CH]CC1=O + [H] | 4.346

N#CC1CCC1=O:

- C-H: N#C[C]1CCC1=O + [H] | 3.799
- C-H: N#CC1C[CH]C1=O + [H] | 4.039
- C-H: N#CC1[CH]CC1=O + [H] | 4.417
- C-C: [C]#N + O=C1[CH]CC1 | 4.804

N#CCC1CCC1=O:

- C-C: [CH2]C#N + O=C1[CH]CC1 | 3.309
- C-H: N#CC[C]1CCC1=O + [H] | 3.973
- C-H: N#C[CH]C1CCC1=O + [H] | 3.998
- C-H: N#CCC1C[CH]C1=O + [H] | 4.065
- C-H: N#CCC1[CH]CC1=O + [H] | 4.406
- C-C: [C]#N + [CH2]C1CCC1=O | 5.174

NC(=O)C1CCC1=O:

- C-C: N[C]=O + O=C1[CH]CC1 | 3.588
- C-H: NC(=O)[C]1CCC1=O + [H] | 3.897
- C-H: NC(=O)C1C[CH]C1=O + [H] | 4.049
- C-N: [NH2] + O=[C]C1CCC1=O | 4.421
- C-H: NC(=O)C1[CH]CC1=O + [H] | 4.430
- N-H: [NH]C(=O)C1CCC1=O + [H] | 4.954

NC1CCC1=O:

- C-H: N[C]1CCC1=O + [H] | 3.360
- C-N: [NH2] + O=C1[CH]CC1 | 3.494
- C-H: NC1C[CH]C1=O + [H] | 4.084
- N-H: [NH]C1CCC1=O + [H] | 4.303
- C-H: NC1[CH]CC1=O + [H] | 4.406

O=C(O)CC1CCC1=O:

- C-C: [CH2]C(=O)O + O=C1[CH]CC1 | 3.488
- C-H: O=C(O)C[C]1CCC1=O + [H] | 3.961
- C-C: O=[C]O + [CH2]C1CCC1=O | 4.017
- C-H: O=C(O)[CH]C1CCC1=O + [H] | 4.066
- C-H: O=C(O)CC1C[CH]C1=O + [H] | 4.078
- C-H: O=C(O)CC1[CH]CC1=O + [H] | 4.404
- C-O: O=[C]CC1CCC1=O + [OH] | 4.770
- O-H: [O]C(=O)CC1CCC1=O + [H] | 4.788